# Computed enthalpies of isomers (gas phase, 298.15 K, from a machine-learned potential, ±0.013 eV)

## C3H7BrN2O

| isomer | enthalpy above the lowest of these (eV) |
| --- | --- |
| CNC(=O)NCBr | 0.078 |
| NCC(=O)NCBr | 0.304 |
| NCC[C@H](Br)N=O | 3.103 |
| NC/C(CBr)=N\O | 2.311 |
| NC(=O)CNCBr | 0.228 |
| NCNC(=O)CBr | 0.291 |
| CCNC(=O)NBr | 0.904 |
| NC(=O)[C@H](N)CBr | 0.000 |
| NC[C@H](Br)C(N)=O | 0.118 |
| CNC(=O)[C@H](N)Br | 0.210 |

## C11H18F2O3

| isomer | enthalpy above the lowest of these (eV) |
| --- | --- |
| OCC[C@]12OCO[C@@H]1CCC[C@H]2CC(F)F | 0.231 |
| OCC[C@]12OCO[C@@H]1CCC[C@@H]2CC(F)F | 0.155 |
| OCC[C@]12OCO[C@H]1CCC[C@@H]2CC(F)F | 0.032 |
| OCC[C@]12OCO[C@H]1CCC[C@H]2CC(F)F | 0.000 |